**Reaction enthalpies from bond strengths (calculated, isolated molecules, 298.15 K, bond dissociation enthalpies in kJ/mol, ±2 kJ/mol)**

N#Cc1ncc(C(N)=O)cn1 + water, O → hydroxylamine, NO + N#Cc1ncc(C=O)cn1; broken N-C in N#Cc1ncc(C(N)=O)cn1 418.7, O-H in water, O 496.4; formed N-O in hydroxylamine, NO 265.9, C-H in N#Cc1ncc(C=O)cn1 382.7; ΔH 915.1 - 648.6 = 266.5 kJ/mol

N#Cc1ncc(C=O)cn1 + water, O → O=Cc1cnc(O)nc1 + hydrogen cyanide, C#N; broken C-C in N#Cc1ncc(C=O)cn1 519.0, O-H in water, O 496.4; formed C-O in O=Cc1cnc(O)nc1 500.4, C-H in hydrogen cyanide, C#N 528.3; ΔH 1015.4 - 1028.7 = -13.3 kJ/mol

N#Cc1ncc(CN)cn1 + chloromethane, CCl → methane, C + N#Cc1ncc(CN)c(Cl)n1; broken H-C in N#Cc1ncc(CN)cn1 448.7, C-Cl in chloromethane, CCl 349.7; formed H-C in methane, C 438.0, C-Cl in N#Cc1ncc(CN)c(Cl)n1 386.6; ΔH 798.4 - 824.6 = -26.2 kJ/mol